Vibrations, computed (gas phase, harmonic):

CC(=O)CN1CC1, C5H9NO

Frequencies (harmonic, cm-1): 40, 85, 141, 183, 342, 384, 445, 499, 548, 776, 809, 839, 898, 900, 1011, 1039, 1046, 1096, 1116, 1129, 1182, 1192, 1256, 1279, 1318, 1363, 1399, 1463, 1470, 1479, 1496, 1527, 1775, 2996, 3051, 3060, 3118, 3122, 3123, 3168, 3214, 3226
Zero-point energy: 357 kJ/mol
Entropy at 298.15 K (vibrations below 60 cm^-1 counted as 60): 361.5 J/(mol K)
Rotational constants (GHz): 5.782, 1.634, 1.483

CC(=O)C[N@]1C[C@@H]1C1CCC1, C9H15NO

Frequencies (harmonic, cm-1): 43, 51, 67, 122, 137, 140, 195, 266, 334, 356, 388, 442, 492, 530, 550, 630, 762, 783, 799, 825, 877, 893, 916, 939, 949, 965, 1001, 1015, 1043, 1058, 1091, 1101, 1121, 1129, 1179, 1208, 1219, 1238, 1255, 1259, 1262, 1272, 1278, 1287, 1322, 1329, 1360, 1398, 1452, 1462, 1474, 1484, 1486, 1492, 1514, 1520, 1772, 3020, 3048, 3051, 3054, 3061, 3071, 3081, 3105, 3116, 3120, 3121, 3122, 3136, 3167, 3206
Zero-point energy: 598 kJ/mol
Entropy at 298.15 K (vibrations below 60 cm^-1 counted as 60): 444.3 J/(mol K)
Rotational constants (GHz): 1.517, 0.843, 0.639

CC(=O)C[N@]1C[C@H]1CC#N, C7H10N2O

Frequencies (harmonic, cm-1): 42, 57, 103, 112, 120, 144, 266, 308, 348, 369, 400, 446, 482, 537, 606, 815, 834, 867, 885, 914, 940, 949, 1002, 1068, 1073, 1107, 1123, 1139, 1201, 1218, 1242, 1278, 1300, 1326, 1383, 1405, 1455, 1470, 1475, 1476, 1486, 1520, 1784, 2298, 2935, 3044, 3072, 3072, 3114, 3119, 3122, 3142, 3166, 3216
Zero-point energy: 427 kJ/mol
Entropy at 298.15 K (vibrations below 60 cm^-1 counted as 60): 429.4 J/(mol K)
Rotational constants (GHz): 3.073, 0.655, 0.572

CC(=O)C[N@]1C[C@@H]1CC#N, C7H10N2O

Frequencies (harmonic, cm-1): 28, 46, 64, 124, 134, 158, 238, 294, 358, 382, 426, 467, 522, 531, 588, 778, 819, 866, 880, 914, 941, 968, 1039, 1062, 1068, 1097, 1121, 1170, 1179, 1224, 1252, 1272, 1330, 1335, 1365, 1397, 1438, 1470, 1474, 1484, 1506, 1518, 1775, 2298, 3027, 3045, 3078, 3086, 3111, 3119, 3129, 3161, 3168, 3217
Zero-point energy: 428 kJ/mol
Entropy at 298.15 K (vibrations below 60 cm^-1 counted as 60): 430.5 J/(mol K)
Rotational constants (GHz): 2.543, 0.751, 0.634

CC(=O)C[N@]1C[C@H]1O, C5H9NO2

Frequencies (harmonic, cm-1): 70, 94, 112, 138, 284, 293, 338, 386, 450, 479, 513, 614, 814, 848, 856, 885, 932, 1003, 1054, 1076, 1102, 1133, 1170, 1204, 1228, 1265, 1310, 1343, 1380, 1404, 1453, 1472, 1476, 1487, 1513, 1780, 2934, 3044, 3068, 3111, 3114, 3120, 3164, 3230, 3803
Zero-point energy: 368 kJ/mol
Entropy at 298.15 K (vibrations below 60 cm^-1 counted as 60): 382.9 J/(mol K)
Rotational constants (GHz): 4.348, 1.324, 1.069